Computed geometry (gas phase, Å, at the energy minimum):

61
C18H37ClN2OSSi
H -1.149 -2.030 -3.280
H -4.068 -1.290 3.124
O -0.515 2.527 -0.075
H -2.915 3.357 0.586
C -2.962 3.155 1.653
H -0.583 1.027 -3.620
H -2.001 0.707 0.977
H 1.087 -0.623 -3.835
H 1.013 -1.186 2.536
H -0.273 3.461 -0.071
H -2.677 -2.253 2.644
Cl 1.277 2.160 1.811
H 2.845 -2.095 -4.292
Si -0.881 -0.270 -1.561
H 3.891 -0.072 -3.801
N 3.456 -2.064 -3.487
C -0.806 -2.018 -2.243
N 1.325 0.237 -3.352
C -0.944 0.631 1.246
H 3.064 -2.678 -2.782
H 5.621 -0.605 -2.214
H -3.283 -0.985 1.578
H -3.281 -0.300 -0.879
C 4.601 -0.618 -1.835
C -2.186 -0.249 3.322
H 2.247 1.620 -0.946
H 4.069 0.420 0.010
C -0.273 -1.657 0.885
H -1.402 0.102 5.312
C -0.218 -0.273 0.218
H -3.099 0.176 -2.565
H -0.241 0.587 3.294
H 0.210 -2.416 -2.225
S -1.311 3.189 2.380
C -0.448 2.070 1.230
H -2.958 -0.731 5.290
C -3.102 -1.248 2.621
C -0.051 -1.357 2.364
H -0.359 -2.173 3.018
C -1.997 -0.642 4.783
H -2.755 1.339 -1.282
C -2.670 0.289 -1.567
H 0.328 1.773 -2.338
C -0.826 -0.054 2.634
H -3.518 3.951 2.142
C 0.089 0.807 -2.784
C 4.224 0.654 -1.043
H -2.678 0.728 3.311
H 0.832 0.036 0.199
H -1.489 -1.603 4.870
H 5.005 1.410 -1.087
H 3.119 1.909 -2.451
H 0.469 -2.342 0.473
H 1.968 -0.759 -1.577
H -1.253 -2.116 0.736
C 2.336 -0.065 -2.359
H -3.466 2.208 1.832
C 2.915 1.166 -1.676
H 4.507 -1.507 -1.207
H -1.440 -2.704 -1.679
C 3.580 -0.711 -2.969
SMILES: CS[C@@](O)(Cl)[C@@H]1[C@@H](C(C)C)CC[C@H]1[Si](C)(C)CN[C@@H]1CCC[C@H]1N

61
C18H37ClN2OSSi
C -0.211 -1.580 1.547
C 1.705 -0.837 -0.718
C -4.891 -1.309 1.591
H -4.528 -0.404 2.073
C 0.689 1.312 1.187
H 3.123 0.077 0.425
H 4.643 0.516 -1.476
H -0.618 -2.466 1.059
O -2.887 -2.260 -0.532
H 1.503 -1.861 -1.051
H 7.415 -1.391 -0.215
H 5.190 -3.333 1.061
C -4.473 3.472 0.266
H 4.350 -2.246 1.924
H 6.762 -0.236 -2.199
H -1.514 1.119 -2.747
H 6.542 -2.814 -0.748
C -1.913 2.287 -0.982
H 1.535 1.127 1.852
H 1.809 -0.236 -1.634
C 6.084 -1.050 -1.952
N 5.225 -2.391 1.434
C -3.515 -1.054 -0.795
H 4.044 -0.623 -2.676
H -0.132 1.681 1.804
H 5.439 -0.447 0.772
H -0.049 1.603 -1.901
C 4.097 -1.360 -0.597
H -3.678 4.192 0.062
C -3.062 2.274 1.942
H -3.840 1.444 -1.343
H -5.094 3.882 1.063
C -3.136 1.491 -0.508
H 0.970 2.107 0.494
H -3.689 2.640 2.755
C 4.640 -0.538 -1.769
H -1.148 -0.893 -1.578
N 2.923 -0.861 0.097
H -5.086 3.383 -0.631
S -5.223 -1.047 -0.164
H -2.616 1.334 2.270
C -3.893 2.120 0.671
C -2.606 0.056 -0.272
H 6.137 -1.764 -2.772
H -5.841 -1.594 2.038
H -4.735 1.460 0.894
C 5.306 -1.445 0.335
H 0.684 -1.868 2.101
Cl -3.760 -0.887 -2.593
H -1.344 2.652 -0.125
H -4.177 -2.119 1.724
H 3.863 -2.375 -0.942
Si 0.221 -0.268 0.292
C -1.195 -0.018 -0.924
C 6.463 -1.732 -0.615
C -1.080 1.273 -1.757
H -0.952 -1.227 2.268
H -2.545 -0.149 0.801
H -3.485 -2.963 -0.809
H -2.255 2.996 1.805
H -2.193 3.150 -1.584
SMILES: CS[C@@](O)(Cl)[C@@H]1[C@@H](C(C)C)CC[C@H]1[Si](C)(C)CN[C@H]1CCC[C@@H]1N

61
C18H37ClN2OSSi
C -3.056 1.309 1.071
C -0.010 5.491 0.538
S 0.553 4.868 -1.058
H 0.238 -3.676 1.464
H 0.039 0.624 1.384
C -0.564 -5.713 1.408
C 3.053 3.175 0.332
H -1.190 -6.227 2.134
H -1.741 3.733 -1.533
C 4.173 2.898 1.334
O -1.411 3.129 -0.857
C -1.962 -1.432 0.675
H -2.673 -5.104 -1.883
Cl 0.464 2.451 -2.552
C -2.383 0.253 -1.777
H 0.654 5.187 1.344
H 4.645 1.936 1.126
C -0.026 3.141 -0.944
H 4.306 2.528 -1.311
H -3.080 2.363 0.803
H -2.781 1.232 2.126
Si -1.855 0.338 0.015
H -3.028 -1.678 0.837
H 3.796 2.874 2.357
C -0.066 0.867 0.316
H 0.040 -4.464 -1.036
H -1.314 -5.226 -2.765
H -4.064 0.903 0.967
H 1.064 -0.978 0.060
H -2.502 1.239 -2.221
H -1.638 -2.341 -1.128
C 0.486 2.317 0.238
H 4.946 3.665 1.275
H 0.465 -6.000 1.620
C 2.005 2.049 0.423
H 2.573 4.112 0.625
H 0.669 -0.204 -1.450
H -2.576 -4.003 0.401
H -1.026 5.159 0.739
H 2.029 1.724 1.469
N -1.757 -4.695 -2.028
C 0.978 -0.008 -0.424
H -1.653 -0.292 -2.379
H -3.335 -0.276 -1.852
C -1.502 -3.785 0.244
C -0.731 -4.177 1.501
H 3.117 0.220 0.027
H -0.001 6.575 0.457
C -0.983 -4.767 -0.796
H -1.974 -6.514 -0.050
H 4.291 4.269 -1.051
H -1.229 -3.866 2.418
C 3.668 3.374 -1.051
H -0.300 -6.828 -0.484
H 0.117 2.880 1.101
H -1.500 -1.458 1.668
H 2.588 1.057 -1.420
H 2.921 3.487 -1.832
C 2.296 0.791 -0.408
C -0.966 -6.093 -0.033
N -1.297 -2.416 -0.176
SMILES: CS[C@@](O)(Cl)[C@@H]1[C@H](C(C)C)CC[C@@H]1[Si](C)(C)CN[C@@H]1CCC[C@H]1N

31
C10H13BrN2O3S2
C -0.132 -0.314 -1.550
C 0.151 0.709 2.431
O 0.543 1.508 1.617
C 4.188 -1.213 0.609
H 0.679 0.188 -2.076
C -1.046 0.924 3.310
H 5.228 -1.387 0.837
H -1.702 0.875 -2.359
H -4.629 1.136 0.041
O 0.318 -0.617 -0.211
H -4.136 1.254 -1.657
H -1.029 0.281 4.187
C -1.252 0.703 -1.380
H -3.371 2.298 -0.430
S 0.914 -0.880 2.692
N 3.325 -1.128 1.627
C 2.052 -0.917 1.347
C -3.791 1.315 -0.627
H -1.924 0.684 2.709
C 1.615 -0.796 0.006
H -0.926 -1.354 -3.245
H -1.283 -2.125 -1.693
S -2.558 0.044 -0.292
C 3.737 -1.072 -0.692
Br 4.962 -1.186 -2.118
H 0.350 -2.222 -2.386
H -1.091 1.970 3.601
O -0.771 1.945 -0.954
N 2.465 -0.871 -1.002
C -0.525 -1.588 -2.259
H -0.359 1.837 -0.084
SMILES: CS[C@@H](O)[C@H](C)Oc1nc(Br)cnc1SC(C)=O

28
C9H9FN4O3S2
H 1.415 2.481 2.779
O 2.239 0.578 -2.546
H 1.760 0.746 2.549
C -1.252 -0.495 -2.471
C 1.836 1.234 -1.443
H -2.273 -0.866 -2.529
N -2.185 -0.030 1.481
C -1.142 -1.441 0.366
N -2.383 -1.059 0.636
N 0.779 2.825 0.145
N -0.180 -0.717 0.986
S -0.098 -1.841 -2.146
C -0.779 -2.532 -0.580
H -1.178 0.282 -1.713
C 1.154 1.590 2.215
H 2.056 -0.363 -2.405
H 0.882 -2.825 0.328
H -1.655 -3.130 -0.818
C 1.349 1.793 0.740
O 0.187 -3.384 -0.040
C 1.986 0.884 -0.131
H -2.955 0.484 1.875
C -0.872 0.168 1.677
S 0.963 2.708 -1.492
H -0.968 -0.079 -3.435
C -0.308 1.285 2.476
O -1.016 1.913 3.228
F 2.636 -0.211 0.266
SMILES: CS[C@@H](O)c1n[nH]c(C(=O)Cc2nsc(O)c2F)n1